**Geometry and vibrations (calculated, isolated molecules, Å, at the energy minimum)**

CC(=O)[C@H](C#N)N(CCl)c1ncnc([C@@H](O)O[C@@H](C)S)c1C#N, C13H14ClN5O3S

Frequencies (harmonic, cm-1): 22, 23, 30, 39, 50, 55, 68, 70, 98, 102, 131, 141, 146, 162, 172, 191, 207, 235, 240, 255, 258, 294, 321, 330, 336, 356, 380, 393, 411, 431, 443, 464, 476, 504, 511, 556, 579, 591, 618, 624, 663, 680, 687, 707, 739, 800, 824, 870, 874, 916, 941, 963, 986, 997, 1040, 1043, 1051, 1091, 1101, 1128, 1145, 1152, 1174, 1214, 1220, 1224, 1264, 1266, 1282, 1297, 1333, 1340, 1349, 1350, 1388, 1399, 1415, 1417, 1438, 1467, 1481, 1490, 1492, 1501, 1505, 1529, 1606, 1607, 1794, 2276, 2299, 2696, 3048, 3050, 3052, 3068, 3084, 3114, 3121, 3132, 3150, 3173, 3196, 3210, 3816
Zero-point energy: 706 kJ/mol
Entropy at 298.15 K (vibrations below 60 cm^-1 counted as 60): 692.4 J/(mol K)
Rotational constants (GHz): 0.409, 0.127, 0.112

37
CC(=O)[C@H](C#N)N(CCl)c1ncnc([C@@H](O)O[C@@H](C)S)c1C#N C13H14ClN5O3S
O -3.3490 -0.7433 0.5256
H -1.8764 -4.0147 -2.5575
H -1.9253 -2.3888 -3.2621
N -0.5301 -1.0268 2.1237
N -1.7172 0.6885 -2.1969
H -2.3982 -2.3986 1.2836
O 3.7978 0.7539 0.0924
H -3.7313 -1.7505 -1.6830
C -3.0752 -2.5991 -1.4831
C -2.5156 -3.1588 -2.7677
H 2.7061 3.2916 -0.2609
S -4.1534 -3.7768 -0.5958
H -3.3237 -3.4710 -3.4239
C 0.6171 0.8620 0.4815
H 5.1522 1.3511 2.1564
C 2.3190 2.5615 0.4555
C -2.2553 -1.6120 0.5427
H 4.6147 3.0489 2.0301
C 0.5058 -0.2645 2.4610
C -0.5274 0.1621 0.0402
N 1.2913 1.8133 -0.2391
N 1.1050 0.6467 1.7084
N 1.4181 3.9873 2.4631
H 3.6451 1.9071 2.9413
C -1.0393 -0.7983 0.9157
C 1.3600 1.8491 -1.6670
H 0.9141 -0.4094 3.4522
C -1.1903 0.4392 -1.1957
C 3.5192 1.6555 0.8411
H 2.3967 1.8079 -1.9860
O -1.9702 -2.1760 -0.7166
Cl 0.6839 3.3685 -2.3309
H -4.1324 -1.2505 0.7559
C 4.2927 2.0074 2.0711
H 0.8091 1.0295 -2.1056
H -3.2247 -4.7305 -0.4509
C 1.7874 3.3386 1.5812

N#CCc1cc(-c2ccco2)[nH]n1, C9H7N3O

Frequencies (harmonic, cm-1): 4, 48, 74, 94, 139, 226, 306, 339, 364, 370, 471, 508, 559, 602, 652, 673, 706, 743, 746, 814, 822, 884, 899, 906, 954, 957, 1000, 1007, 1033, 1098, 1104, 1183, 1186, 1230, 1232, 1260, 1302, 1332, 1401, 1442, 1471, 1483, 1500, 1544, 1590, 1680, 2304, 3068, 3111, 3263, 3269, 3274, 3298, 3674
Zero-point energy: 390 kJ/mol
Entropy at 298.15 K (vibrations below 60 cm^-1 counted as 60): 436.7 J/(mol K)
Rotational constants (GHz): 2.177, 0.407, 0.344

20
N#CCc1cc(-c2ccco2)[nH]n1 C9H7N3O
H -1.3104 -0.5116 1.1562
C 2.5111 -1.9496 -1.9820
C 0.9678 -0.9997 -0.7577
C -0.7889 0.2742 0.6396
N -0.1807 2.3486 -0.0495
H 0.1220 -2.8195 0.0796
H -2.7417 2.9133 0.8716
C 1.8530 -2.9557 -1.3585
H -1.5599 3.1535 2.1463
C -2.8003 1.4961 2.3957
H 2.0585 -4.0063 -1.4557
H 3.3328 -1.9178 -2.6720
O 1.9859 -0.7436 -1.6285
N -3.3891 0.7639 3.0682
C -1.0163 1.6582 0.7212
C 0.2629 0.1512 -0.2503
H 1.3099 1.6773 -1.2675
C -2.0427 2.3969 1.5290
C 0.8425 -2.3383 -0.5570
N 0.5835 1.4089 -0.6287

O=CC(C=O)COC(F)(F)F, C5H5F3O3

Frequencies (harmonic, cm-1): 21, 45, 73, 98, 135, 148, 186, 255, 290, 430, 440, 491, 524, 614, 627, 658, 732, 841, 871, 889, 947, 1012, 1090, 1138, 1141, 1200, 1236, 1265, 1306, 1320, 1325, 1404, 1426, 1439, 1516, 1769, 1788, 2962, 3004, 3030, 3072, 3138
Zero-point energy: 275 kJ/mol
Entropy at 298.15 K (vibrations below 60 cm^-1 counted as 60): 439.0 J/(mol K)
Rotational constants (GHz): 1.801, 0.654, 0.562

16
O=CC(C=O)COC(F)(F)F C5H5F3O3
C -1.7302 1.5763 -0.3028
H -0.3118 -0.1731 -1.6254
O -0.8372 0.7006 0.1812
H 0.5428 -2.6439 1.0852
C 0.1651 0.2701 -0.7544
O 2.1045 -0.9490 2.0828
F -2.5770 1.8779 0.6610
O -0.7243 -2.3721 -0.4616
F -2.4154 1.0883 -1.3372
C 0.9867 -0.7583 -0.0184
C 1.5915 -0.2259 1.2666
C 0.1995 -2.0396 0.2339
H 0.7716 1.1258 -1.0500
F -1.1494 2.7066 -0.7250
H 1.8353 -1.0493 -0.6483
H 1.5482 0.8657 1.4126

CC(C)[C@H]1CO[C@H](OS(=O)(=O)O)C1, C7H14O5S

Frequencies (harmonic, cm-1): 47, 52, 67, 108, 156, 168, 188, 234, 252, 276, 327, 343, 368, 394, 422, 468, 474, 533, 544, 578, 610, 646, 762, 831, 858, 883, 903, 911, 933, 944, 953, 975, 997, 1005, 1079, 1102, 1129, 1173, 1182, 1207, 1217, 1239, 1263, 1284, 1300, 1326, 1355, 1356, 1368, 1390, 1396, 1411, 1421, 1427, 1479, 1486, 1494, 1502, 1514, 1518, 1530, 3004, 3030, 3033, 3045, 3053, 3062, 3103, 3108, 3114, 3118, 3118, 3149, 3150, 3594
Zero-point energy: 586 kJ/mol
Entropy at 298.15 K (vibrations below 60 cm^-1 counted as 60): 478.1 J/(mol K)
Rotational constants (GHz): 1.720, 0.356, 0.346

27
CC(C)[C@H]1CO[C@H](OS(=O)(=O)O)C1 C7H14O5S
C 0.4236 -0.9218 1.7431
H -1.0026 0.1258 2.9833
C -0.7562 -0.9009 2.7068
H 1.5116 0.6968 2.6765
H 2.5432 -0.4084 1.7658
H -1.0330 -1.8036 -0.3789
H 0.9115 1.4460 -2.8737
H -1.2376 -0.6929 -2.5620
O -1.7390 3.2309 -2.9114
H -0.1151 0.8835 0.7192
C -0.7981 -0.1698 -1.7188
H 1.8972 -0.8939 3.3300
H -0.5160 -1.4443 3.6201
O -1.2966 1.1907 -1.7277
H 0.6257 -1.9618 1.4623
H 1.9017 0.6536 -0.4995
C 1.6684 -0.3510 2.4138
C 1.2245 -0.1948 -0.5682
H -1.6449 -1.3556 2.2710
C 0.0997 -0.1576 0.4647
H -2.0511 -0.4045 0.0220
O -1.3272 1.1341 -4.1596
S -1.0715 2.0034 -3.0681
C -1.0759 -0.7135 -0.3415
O 0.5942 -0.1757 -1.8717
H 1.7994 -1.1195 -0.5022
O 0.4640 2.3047 -2.9952

NC[C@H](Cl)Cc1ccc(N)cc1, C9H13ClN2

Frequencies (harmonic, cm-1): 40, 55, 66, 134, 186, 214, 244, 265, 269, 320, 342, 387, 406, 418, 501, 532, 583, 640, 652, 695, 735, 798, 832, 838, 860, 861, 886, 938, 955, 978, 1013, 1035, 1066, 1101, 1137, 1143, 1187, 1198, 1200, 1235, 1262, 1303, 1321, 1344, 1348, 1358, 1392, 1433, 1472, 1487, 1508, 1559, 1633, 1655, 1657, 1675, 3010, 3063, 3077, 3093, 3125, 3161, 3168, 3179, 3186, 3505, 3566, 3592, 3668
Zero-point energy: 555 kJ/mol
Entropy at 298.15 K (vibrations below 60 cm^-1 counted as 60): 456.3 J/(mol K)
Rotational constants (GHz): 2.006, 0.376, 0.340

25
NC[C@H](Cl)Cc1ccc(N)cc1 C9H13ClN2
H 1.6929 4.2947 0.4523
H 0.8692 -2.1921 0.3492
H 0.6539 2.5096 -2.4872
C 0.9113 0.4292 0.7446
C 0.7264 1.9292 -1.5762
H -2.8697 -1.8226 0.7080
H 1.4307 4.3818 -1.1829
C 0.5432 0.5533 -1.6121
Cl -1.3223 -3.8047 -0.6541
H 1.3122 2.2889 1.7362
N -1.1755 -2.1484 1.9895
H 0.9767 -0.1541 1.6543
H 0.3366 0.0739 -2.5615
H -1.6014 -1.5818 -1.3206
C 1.0072 2.5724 -0.3700
N 1.1343 3.9640 -0.3165
H -1.6217 -1.7955 2.8247
C 0.3906 -1.7061 -0.4986
H -1.3028 -3.1528 1.9891
H -1.7197 -0.4909 0.8612
H 0.8067 -2.1315 -1.4118
C -1.8078 -1.5774 0.8070
C 0.6324 -0.2216 -0.4566
C 1.0971 1.8043 0.7921
C -1.1005 -2.0218 -0.4600

N#CCc1cncc(NC(=O)N[C@H]2NC[C@H](N)O2)n1, C10H13N7O2

Frequencies (harmonic, cm-1): 26, 36, 41, 66, 71, 82, 96, 111, 185, 202, 207, 239, 250, 324, 342, 350, 353, 408, 438, 440, 467, 496, 534, 556, 583, 611, 640, 677, 705, 740, 761, 770, 788, 798, 844, 871, 875, 898, 918, 928, 948, 952, 1016, 1020, 1027, 1049, 1074, 1084, 1105, 1124, 1153, 1166, 1207, 1208, 1238, 1244, 1256, 1274, 1316, 1319, 1345, 1376, 1394, 1397, 1425, 1434, 1465, 1466, 1497, 1520, 1523, 1542, 1611, 1637, 1666, 1762, 2304, 3017, 3060, 3104, 3118, 3140, 3142, 3166, 3196, 3510, 3544, 3558, 3602, 3626
Zero-point energy: 662 kJ/mol
Entropy at 298.15 K (vibrations below 60 cm^-1 counted as 60): 560.3 J/(mol K)
Rotational constants (GHz): 0.603, 0.267, 0.196

32
N#CCc1cncc(NC(=O)N[C@H]2NC[C@H](N)O2)n1 C10H13N7O2
H -2.3362 2.0714 1.1659
N 0.2559 -1.8374 -0.5492
N 0.7647 4.4326 0.5739
H 3.4378 -2.7212 -0.2625
C -1.1394 2.0162 -0.4786
H 2.8824 -1.7684 -1.6343
H -0.3831 3.1553 2.4570
H -0.1819 0.0878 -0.5797
N -2.0682 -1.5740 -0.4789
C 2.7317 -0.8077 0.2024
C -0.3252 2.5037 1.5909
H -1.8039 2.3431 -1.2753
H 1.9896 -4.7078 -0.3697
N -1.5441 2.5723 0.7865
N 2.7620 0.1602 0.8328
C 2.6658 -2.0311 -0.5976
O -3.3207 0.2980 -0.3072
N -0.0821 -4.5934 -0.3647
H -2.1028 -4.2156 -0.3464
C -2.2005 -0.1730 -0.4242
C -0.9529 -2.3743 -0.4781
H 1.3591 4.7555 -0.1764
C 1.1424 -4.0382 -0.4130
H -0.0654 1.4883 1.9057
N -1.0759 0.5508 -0.4986
C 0.6836 3.0077 0.5715
O 0.1642 2.4700 -0.6829
H 1.6739 2.5812 0.6972
C 1.3025 -2.6720 -0.5088
H -2.9629 -2.0273 -0.3959
H -0.1577 4.8253 0.4334
C -1.1128 -3.7780 -0.3952